Geometry (calculated, gas phase, Å, at the energy minimum)

NNc1ccccc1CC/C(=N/O)c1ccc2n[nH]nc2c1, C15H16N6O

Rotational constants (GHz): 0.426, 0.178, 0.135

38
NNc1ccccc1CC/C(=N/O)c1ccc2n[nH]nc2c1
N -3.5973 2.5131 -2.5798
H 1.5781 -3.6720 -2.1497
H 0.1640 1.6975 -1.4004
N 0.3608 -1.3948 -1.4405
C 1.1986 -1.9516 0.7641
H -0.4336 -2.8316 -2.5902
C 1.4233 0.5521 0.9021
C 0.7181 1.8316 1.2431
H 1.1735 4.2068 2.9840
C -1.9384 2.2398 -1.3690
C 0.6120 -0.6843 1.3187
C 1.6640 -3.4275 -1.1011
H -1.5774 2.5802 2.4373
C 2.5289 -3.9608 1.0850
C 2.3941 -4.2632 -0.2610
H -4.1655 2.5622 -3.4078
H 0.5867 -0.7427 2.4072
C -0.5762 2.1266 0.5775
O 0.5928 3.7621 2.3629
C -2.9461 2.7182 0.8219
H -0.4273 -0.5631 0.9967
C -1.7143 2.4894 1.3706
C 1.9291 -2.8060 1.5803
H 2.3918 0.5427 1.3989
H 1.6014 0.5130 -0.1744
N -0.1442 -1.8615 -2.6721
H -3.7991 2.9823 1.4288
H -0.3537 -0.8662 -0.9668
H 0.5972 -1.8183 -3.3575
H 2.0286 -2.5560 2.6292
C 1.0601 -2.2734 -0.6018
N 1.2965 2.5722 2.1147
N -4.1181 2.7669 -1.3930
N -2.3206 2.1941 -2.6626
H 3.0905 -4.6084 1.7422
H 2.8552 -5.1517 -0.6690
C -0.6783 1.9858 -0.7874
C -3.0553 2.5965 -0.5809

NNc1ccccc1CCC[C@@H]1CCCNC1, C14H23N3

Rotational constants (GHz): 0.639, 0.293, 0.281

40
NNc1ccccc1CCC[C@@H]1CCCNC1
H -2.7260 -1.1968 0.5651
H -1.1996 0.8501 -3.0735
C 2.0422 2.3047 -1.5451
C 0.1838 -2.8303 1.1052
H 0.0356 -3.5772 0.3343
H -0.3117 0.4791 -0.1802
H -2.3448 0.0824 1.9220
C -0.5587 -0.8275 2.2107
C -1.8530 -1.7312 0.1831
H 1.9687 -3.7575 1.8635
C -0.2994 2.5215 -2.0857
H 2.3440 2.7694 -2.4890
C 1.2724 -2.9377 1.9632
C -0.7391 -1.7919 1.1994
N -1.5823 0.9224 3.5506
H -0.0642 2.9745 -3.0535
H -1.9168 0.9360 -0.6870
C -1.0293 0.3736 -0.9959
C 0.8735 0.4172 -2.7044
H 2.7885 2.5799 -0.8000
H -0.5507 -1.6648 -1.5104
H 0.5216 2.6019 -0.2263
H 1.1209 0.8192 -3.6919
C -1.4042 -1.0943 -1.1377
H 2.2813 -2.0360 3.6305
H 0.8088 -0.6655 -2.8185
H -1.2321 2.9684 -1.7371
H -1.4856 0.2607 4.3153
H 0.6845 -0.1909 3.8445
H -2.1897 -2.7504 -0.0133
N -1.4355 0.2618 2.3110
H 2.9510 0.4306 -2.1070
N 0.7655 2.9006 -1.1629
C 0.5342 -0.9348 3.0758
H 1.8282 0.3069 -0.7650
C 1.9905 0.7903 -1.7323
H -0.8408 1.6032 3.6389
C -0.4723 1.0091 -2.2694
H -2.2023 -1.1984 -1.8777
C 1.4430 -1.9784 2.9506

NNc1ccccc1CSc1ncc2cc3ccncc3nc2n1, C17H14N6S

Rotational constants (GHz): 0.372, 0.158, 0.124

38
NNc1ccccc1CSc1ncc2cc3ccncc3nc2n1
H -3.5541 1.2434 -0.4257
C 4.0895 2.9050 -0.0389
C 3.2424 1.7691 0.0447
H -2.4734 -3.7938 0.9538
H 5.0589 2.8242 -0.5109
C 1.3937 -0.2504 0.3434
N -2.1588 1.2789 1.5012
C -2.6970 -0.6168 0.1638
H 0.6957 3.3636 1.6591
S -0.3542 -3.7330 0.0404
N 1.9431 -2.7826 -0.6570
H -4.5274 0.3616 -2.5210
C 1.6568 3.2294 1.1765
C 2.6343 -0.5133 -0.3082
N 1.0720 0.9467 0.8258
C -3.9687 -0.2971 -1.8703
N -2.1755 -0.1398 1.3773
C 3.5607 0.5023 -0.4541
H -1.2453 -0.5199 1.5089
H 4.2822 4.9752 0.4303
C -3.4276 0.2077 -0.6971
H -2.3469 1.4885 2.4712
C -3.7930 -1.6333 -2.2143
C -2.5269 -1.9726 -0.1702
C 1.9790 1.9293 0.6746
C 2.8336 -1.8499 -0.7791
C 3.6622 4.0916 0.4797
H 4.5083 0.3209 -0.9468
H -1.5564 -2.4999 1.7034
N 2.4479 4.2634 1.0888
H -4.2096 -2.0288 -3.1293
C -3.0766 -2.4549 -1.3565
H -1.2169 1.5983 1.2938
H 3.7682 -2.1096 -1.2666
C 0.7669 -2.4134 -0.0215
H -2.9333 -3.4995 -1.6063
C -1.8266 -2.9397 0.7483
N 0.4728 -1.2507 0.4884